Computed bonds broken and formed (isolated molecules, 298.15 K, bond dissociation enthalpies in kJ/mol, machine-learned potential, ±2 kJ/mol)

CN(C)c1cnc(CN)nc1 + OO (hydrogen peroxide) -> NO (hydroxylamine) + CN(C)c1cnc(CO)nc1
Broken: N-C in CN(C)c1cnc(CN)nc1 311.8, O-O in OO (hydrogen peroxide) 209.5
Formed: N-O in NO (hydroxylamine) 265.9, C-O in CN(C)c1cnc(CO)nc1 352.8
ΔH = 521.3 - 618.7 = -97.4 kJ/mol